Tautomers, computed (gas phase, 298.15 K, ±1.4 to 3 kJ/mol):

tautomer A: tautomer B | ΔH (A to B) (kJ/mol) | ΔG (A to B) (kJ/mol)
- CC(=O)OCNC(=O)OCC(N)=O: CC(=O)OCNC(=O)OC=C(N)O | 107 | 108
- CC(=O)OCNC(=O)OCC(N)=O: C=C(O)OCN=C(O)OCC(N)=O | 196 | 201
- CC(=O)OCNC(=O)OCC(N)=O: CC(=O)OCN=C(O)OCC(=N)O | 120 | 124
- CC(=O)OCNC(=O)OCC(N)=O: CC(=O)OCN=C(O)OCC(N)=O | 69 | 71
- O=C=C(O)CCCO: O=CC(O)=CCCO | -75 | -76
- O=C=C(O)CCCO: O=CC(=O)CCCO | -76 | -78
- NC(=O)C1CC(Br)C(=O)O1: NC(O)=C1CC(Br)=C(O)O1 | 201 | 199
- NC(=O)C1CC(Br)C(=O)O1: NC(=O)C1CC(Br)=C(O)O1 | 96 | 95
- NC(=O)C1CC(Br)C(=O)O1: N=C(O)C1CC(Br)C(=O)O1 | 54 | 55
- NC(=O)C1CC(Br)C(=O)O1: N=C(O)C1CC(Br)=C(O)O1 | 150 | 149
- NC(C(=O)NCO)C1CC1: NC(C(O)=NCO)C1CC1 | 68 | 68
- NC(C(=O)NCO)C1CC1: NC(=C1CC1)C(O)NCO | 141 | 143
- NC(C(=O)NCO)C1CC1: N=C(C1CC1)C(O)NCO | 77 | 80
- NC(C(=O)NCO)C1CC1: NC(=C(O)NCO)C1CC1 | 104 | 106
- CC(=O)N1CCC(Cc2ccccc2)CC1: C=C(O)N1CCC(Cc2ccccc2)CC1 | 101 | 103
- O=C(O)C(=O)CF: O=C(O)C(O)=CF | 10 | 12
- CSc1cccc(CCNC(C)=O)c1: CSc1cccc(CCN=C(C)O)c1 | 64 | 65
- CSc1cccc(CCNC(C)=O)c1: C=C(O)NCCc1cccc(SC)c1 | 106 | 108
- NCc1cnc[nH]1: NCc1c[nH]cn1 | 2 | 1